Bonds broken and formed, computed (isolated molecules, 298.15 K, bond dissociation enthalpies in kcal/mol, ±0.6 kcal/mol):

CC(C)c1cccc(C(=O)OCN)c1 + methane (C) -> methylamine (CN) + COC(=O)c1cccc(C(C)C)c1
Broken: N-C in CC(C)c1cccc(C(=O)OCN)c1 91.7, C-H in methane (C) 104.7
Formed: N-C in methylamine (CN) 84.2, C-H in COC(=O)c1cccc(C(C)C)c1 99.1
ΔH = 196.4 - 183.3 = 13.1 kcal/mol